# Bond dissociation enthalpies of C=COCC=CCCO (calculated, gas phase, 298.15 K, ±0.5 kcal/mol)

{"bond": "C-H", "radicals_formed": "[CH]=COCC=CCCO + [H] (hydrogen atom)", "bond_dissociation_enthalpy_kcal_per_mol": 112.9}
{"bond": "C-H", "radicals_formed": "C=[C]OCC=CCCO + [H] (hydrogen atom)", "bond_dissociation_enthalpy_kcal_per_mol": 111.3}
{"bond": "C-H", "radicals_formed": "C=COC[C]=CCCO + [H] (hydrogen atom)", "bond_dissociation_enthalpy_kcal_per_mol": 109.9}
{"bond": "C-H", "radicals_formed": "C=COCC=[C]CCO + [H] (hydrogen atom)", "bond_dissociation_enthalpy_kcal_per_mol": 107.9}
{"bond": "O-H", "radicals_formed": "C=COCC=CCC[O] + [H] (hydrogen atom)", "bond_dissociation_enthalpy_kcal_per_mol": 105.9}
{"bond": "C-C", "radicals_formed": "[CH]=CCOC=C + [CH2]CO", "bond_dissociation_enthalpy_kcal_per_mol": 102.7}
{"bond": "C-O", "radicals_formed": "[CH]=C (vinyl radical) + [O]CC=CCCO", "bond_dissociation_enthalpy_kcal_per_mol": 101.1}
{"bond": "C-C", "radicals_formed": "[CH2]OC=C + [CH]=CCCO", "bond_dissociation_enthalpy_kcal_per_mol": 99.4}
{"bond": "C-O", "radicals_formed": "[CH2]CC=CCOC=C + [OH] (hydroxyl radical)", "bond_dissociation_enthalpy_kcal_per_mol": 95.7}
{"bond": "C-H", "radicals_formed": "C=COCC=CC[CH]O + [H] (hydrogen atom)", "bond_dissociation_enthalpy_kcal_per_mol": 94.2}
{"bond": "C-H", "radicals_formed": "C=COCC=C[CH]CO + [H] (hydrogen atom)", "bond_dissociation_enthalpy_kcal_per_mol": 87.7}
{"bond": "C-H", "radicals_formed": "C=CO[CH]C=CCCO + [H] (hydrogen atom)", "bond_dissociation_enthalpy_kcal_per_mol": 84.3}
{"bond": "C-C", "radicals_formed": "[CH2]C=CCOC=C + [CH2]O", "bond_dissociation_enthalpy_kcal_per_mol": 73.2}
{"bond": "C-O", "radicals_formed": "C=C[O] + [CH2]C=CCCO", "bond_dissociation_enthalpy_kcal_per_mol": 50.9}